Conformers, computed (isolated molecules, atoms numbered as in the SMILES, hydrogens last, ±0.004 eV):

**C[C@H]1OCN[C@H](NC(=O)C2CCSCC2)C[C@@H]1Cc1nn[nH]n1**

conformer: shape, ΔE (eV)
1: N5-C6-N7-C8 163°; C6-N7-C8-O9 8°; N7-C8-C10-C11 -114°; C16-C17-C18-C19 -61°; C17-C18-C19-N20 -58°; C8 on C10 equatorial, 0.000
2: N5-C6-N7-C8 163°; C6-N7-C8-O9 6°; N7-C8-C10-C11 -122°; C16-C17-C18-C19 51°; C17-C18-C19-N20 -106°; C8 on C10 equatorial, 0.027
3: N5-C6-N7-C8 -53°; C6-N7-C8-O9 -10°; N7-C8-C10-C11 -104°; C16-C17-C18-C19 152°; C17-C18-C19-N20 -50°; C8 on C10 equatorial, 0.103
4: N5-C6-N7-C8 64°; C6-N7-C8-O9 -168°; N7-C8-C10-C11 -156°; C16-C17-C18-C19 -66°; C17-C18-C19-N20 -80°; C8 on C10 equatorial, 0.123
5: N5-C6-N7-C8 -59°; C6-N7-C8-O9 -5°; N7-C8-C10-C11 -80°; C16-C17-C18-C19 -51°; C17-C18-C19-N20 98°; C8 on C10 equatorial; hydrogen bond N5-H···O9 2.24 Å, 0.179

**C[C@H]1OCN[C@@H](NC(=O)C2CCSCC2)C[C@H]1Cc1nn[nH]n1**

1: N5-C6-N7-C8 -67°; C6-N7-C8-O9 -8°; N7-C8-C10-C11 44°; C16-C17-C18-C19 -176°; C17-C18-C19-N20 55°; C8 on C10 axial, 0.000
2: N5-C6-N7-C8 -66°; C6-N7-C8-O9 -6°; N7-C8-C10-C11 94°; C16-C17-C18-C19 -177°; C17-C18-C19-N20 35°; C8 on C10 axial, 0.005
3: N5-C6-N7-C8 -164°; C6-N7-C8-O9 -7°; N7-C8-C10-C11 99°; C16-C17-C18-C19 74°; C17-C18-C19-N20 107°, 0.064
4: N5-C6-N7-C8 -160°; C6-N7-C8-O9 -7°; N7-C8-C10-C11 103°; C16-C17-C18-C19 -59°; C17-C18-C19-N20 105°, 0.075
5: N5-C6-N7-C8 -162°; C6-N7-C8-O9 8°; N7-C8-C10-C11 -137°; C16-C17-C18-C19 -177°; C17-C18-C19-N20 54°, 0.150

**C[C@H]1OCN[C@@H](NC(=O)C2CCSCC2)C[C@@H]1Cc1nn[nH]n1**

1: N5-C6-N7-C8 -104°; C6-N7-C8-O9 -3°; N7-C8-C10-C11 -77°; C16-C17-C18-C19 -59°; C17-C18-C19-N20 -91°; C8 on C10 equatorial, 0.000
2: N5-C6-N7-C8 -63°; C6-N7-C8-O9 1°; N7-C8-C10-C11 -14°; C16-C17-C18-C19 61°; C17-C18-C19-N20 -86°; C8 on C10 equatorial, 0.034
3: N5-C6-N7-C8 -151°; C6-N7-C8-O9 -9°; N7-C8-C10-C11 -111°; C16-C17-C18-C19 -54°; C17-C18-C19-N20 131°; C8 on C10 equatorial, 0.040
4: N5-C6-N7-C8 -62°; C6-N7-C8-O9 -1°; N7-C8-C10-C11 -154°; C16-C17-C18-C19 171°; C17-C18-C19-N20 -71°; C8 on C10 axial, 0.070
5: N5-C6-N7-C8 62°; C6-N7-C8-O9 -8°; N7-C8-C10-C11 -94°; C16-C17-C18-C19 -54°; C17-C18-C19-N20 87°; C8 on C10 equatorial; hydrogen bond N5-H···O9 2.26 Å, 0.074